# Reaction energies, computed (isolated molecules, 298.15 K, machine-learned potential, ±0.7 kcal/mol)

reaction: type | ΔH (kcal/mol)
- C#CCNC(=O)C(CC(C)C)C(N)=O + chlorine, ClCl = C#CCNC(=O)C(CC(C)(C)Cl)C(N)=O + hydrogen chloride, Cl: chlorination of a saturated carbon | -32.6
- C#CCNC(=O)C(CC(C)C)C(N)=O + chlorine, ClCl = C#CCNC(=O)C(CC(C)CCl)C(N)=O + hydrogen chloride, Cl: chlorination of a saturated carbon | -30.4
- NCCC=NCC1CC1 + methane, C = methylcyclopropane, CC1CC1 + CN=CCCN: exchange of groups with methane | 4.5
- NCCC=NCC1CC1 + chlorine, ClCl = NCCC=NCC1(Cl)CC1 + hydrogen chloride, Cl: chlorination of a saturated carbon | -29.8